**Computed geometry (isolated molecules, Å, at the energy minimum)**

**CN(C)CBCCl, C4H11BClN**

18
C4H11BClN
C -1.473 1.254 -1.316
N -0.169 0.801 -0.867
C 0.487 1.858 -0.122
C -0.301 -0.394 -0.046
B 1.015 -1.119 0.344
C 1.031 -2.396 1.244
Cl -0.567 -2.990 1.795
H -1.359 2.136 -1.944
H -2.136 1.510 -0.474
H -1.952 0.471 -1.902
H -0.081 2.144 0.779
H 0.594 2.739 -0.752
H 1.481 1.537 0.186
H -0.911 -0.214 0.863
H -0.884 -1.146 -0.597
H 2.081 -0.755 -0.049
H 1.630 -2.213 2.137
H 1.513 -3.222 0.720

Rotational constants (GHz): 4.559, 0.871, 0.781

**CN(C)CBO, C3H10BNO**

16
C3H10BNO
C 1.388 0.481 -0.219
N 0.267 -0.388 0.104
C 0.529 -1.087 1.351
C -0.970 0.397 0.168
B -1.566 0.623 -1.279
O -1.087 -0.143 -2.277
H 2.296 -0.111 -0.320
H 1.551 1.241 0.560
H 1.204 0.994 -1.161
H -0.297 -1.759 1.575
H 0.652 -0.392 2.194
H 1.439 -1.677 1.257
H -0.837 1.326 0.742
H -1.722 -0.181 0.718
H -2.439 1.397 -1.521
H -0.409 -0.722 -1.893

Rotational constants (GHz): 6.081, 2.318, 2.091

**CN(C)CBc1ccco1, C7H12BNO**

22
C7H12BNO
C 0.002 -0.412 2.690
N 0.933 0.386 1.915
C 2.293 0.080 2.316
C 0.751 0.134 0.491
B -0.613 0.605 -0.111
C -0.996 0.284 -1.547
C -2.099 0.620 -2.295
C -1.938 0.052 -3.585
C -0.741 -0.598 -3.546
O -0.157 -0.476 -2.342
H 0.124 -0.196 3.750
H 0.157 -1.493 2.536
H -1.021 -0.169 2.406
H 2.551 -0.977 2.140
H 2.422 0.292 3.377
H 2.989 0.700 1.753
H 1.523 0.688 -0.060
H 0.943 -0.927 0.238
H -1.388 1.260 0.515
H -2.925 1.211 -1.938
H -2.605 0.109 -4.426
H -0.202 -1.170 -4.278

Rotational constants (GHz): 4.131, 0.551, 0.511

**COBCOc1ccccc1, C8H11BO2**

22
C8H11BO2
C -1.452 0.099 4.220
O -0.976 0.059 2.882
B -0.363 -1.021 2.387
C 0.146 -1.025 0.902
O -0.144 0.196 0.244
C 0.231 0.316 -1.056
C -0.092 1.533 -1.662
C 0.242 1.758 -2.986
C 0.900 0.777 -3.727
C 1.219 -0.427 -3.120
C 0.890 -0.669 -1.786
H -2.519 0.307 4.198
H -1.271 -0.845 4.730
H -0.944 0.905 4.743
H -0.198 -1.994 3.067
H 1.226 -1.223 0.893
H -0.315 -1.869 0.371
H -0.604 2.279 -1.073
H -0.013 2.703 -3.445
H 1.160 0.954 -4.761
H 1.729 -1.197 -3.682
H 1.148 -1.616 -1.338

Rotational constants (GHz): 3.763, 0.454, 0.407

**COBCP(C)C, C4H12BOP**

19
C4H12BOP
C 2.561 1.318 1.736
O 1.579 1.101 0.733
B 1.544 -0.045 0.024
C 0.410 -0.238 -1.034
P -0.957 -1.256 -0.309
C -1.746 0.025 0.744
C -2.130 -1.222 -1.723
H 2.060 1.467 2.689
H 3.239 0.469 1.808
H 3.122 2.215 1.486
H 2.360 -0.894 0.251
H 0.786 -0.812 -1.884
H 0.004 0.711 -1.392
H -1.946 0.939 0.182
H -1.093 0.268 1.582
H -2.683 -0.362 1.144
H -1.727 -1.817 -2.542
H -2.305 -0.204 -2.075
H -3.078 -1.664 -1.420

Rotational constants (GHz): 4.832, 0.998, 0.904

**COBC[SiH3], C2H9BOSi**

14
C2H9BOSi
C -1.912 -1.602 -0.751
O -0.908 -0.609 -0.900
B 0.220 -0.635 -0.162
C 1.255 0.514 -0.329
Si 1.060 1.797 1.019
H -1.637 -2.324 0.016
H -2.043 -2.112 -1.703
H -2.845 -1.116 -0.478
H 0.374 -1.522 0.632
H 1.145 1.023 -1.288
H 2.276 0.136 -0.242
H 2.072 2.863 0.877
H 1.224 1.176 2.350
H -0.281 2.412 0.958

Rotational constants (GHz): 11.312, 1.549, 1.471